Conformers, computed (isolated molecules, atoms numbered as in the SMILES, hydrogens last, ±0.1 kcal/mol)

COC(=O)[C@H]1CCC[C@@H]2CO[C@H](F)C[C@H]21

conformer	shape	relative energy (kcal/mol)
1	C1-O2-C3-O4 -1°; O2-C3-C5-C6 133°; C3 on C5 axial; C10 on C9 equatorial; C14 on C15 equatorial; C8 on C9 equatorial; F13 on C12 axial; C5 on C15 equatorial	0.00
2	C1-O2-C3-O4 0°; O2-C3-C5-C6 -58°; C3 on C5 axial; C10 on C9 equatorial; C14 on C15 equatorial; C8 on C9 equatorial; F13 on C12 axial; C5 on C15 equatorial	1.33
3	C1-O2-C3-O4 0°; O2-C3-C5-C6 -47°; C3 on C5 axial; C10 on C9 equatorial; C14 on C15 equatorial; C8 on C9 equatorial; F13 on C12 axial; C5 on C15 equatorial	1.36
4	C1-O2-C3-O4 -1°; O2-C3-C5-C6 137°	4.92
5	C1-O2-C3-O4 1°; O2-C3-C5-C6 -57°	5.86

CC(C)(C)c1cc2cc3c(cc2cc1NO)CCOCC3

conformer	shape	relative energy (kcal/mol)
1	C1-C2-C5-C6 -122°; C13-C14-N15-O16 -21°; C14-N15-O16-H36 120°	0.00
2	C1-C2-C5-C6 -112°; C13-C14-N15-O16 24°; C14-N15-O16-H36 -121°	0.00
3	C1-C2-C5-C6 -112°; C13-C14-N15-O16 24°; C14-N15-O16-H36 48°	1.88
4	C1-C2-C5-C6 -123°; C13-C14-N15-O16 -23°; C14-N15-O16-H36 121°	4.31

C=CCC[C@H](F)C(C)C

conformer	shape	relative energy (kcal/mol)
1	C1-C2-C3-C4 -117°; C2-C3-C4-C5 -177°; C3-C4-C5-F6 -56°; C4-C5-C7-C8 177°	0.00
2	C1-C2-C3-C4 -119°; C2-C3-C4-C5 -174°; C3-C4-C5-F6 67°; C4-C5-C7-C8 -180°	0.04
3	C1-C2-C3-C4 0°; C2-C3-C4-C5 -179°; C3-C4-C5-F6 -57°; C4-C5-C7-C8 -60°	0.15
4	C1-C2-C3-C4 -121°; C2-C3-C4-C5 61°; C3-C4-C5-F6 -179°; C4-C5-C7-C8 56°	0.20
5	C1-C2-C3-C4 -112°; C2-C3-C4-C5 -59°; C3-C4-C5-F6 -51°; C4-C5-C7-C8 177°	0.26

NC[C@H](CO)Cc1ccc(C(F)(F)F)cc1

conformer	shape	relative energy (kcal/mol)
1	H17-N1-C2-C3 77°; N1-C2-C3-C4 63°; C2-C3-C4-O5 -69°; C3-C4-O5-H24 46°; C2-C3-C6-C7 -55°; hydrogen bond O5-H···N1 2.00 Å	0.00
2	H17-N1-C2-C3 -72°; N1-C2-C3-C4 -61°; C2-C3-C4-O5 70°; C3-C4-O5-H24 -48°; C2-C3-C6-C7 63°; hydrogen bond O5-H···N1 1.98 Å	0.98
3	H17-N1-C2-C3 64°; N1-C2-C3-C4 44°; C2-C3-C4-O5 43°; C3-C4-O5-H24 -71°; C2-C3-C6-C7 -64°; hydrogen bond O5-H···N1 2.29 Å	2.00
4	H17-N1-C2-C3 66°; N1-C2-C3-C4 -178°; C2-C3-C4-O5 -179°; C3-C4-O5-H24 -68°; C2-C3-C6-C7 61°	2.16
5	H17-N1-C2-C3 173°; N1-C2-C3-C4 -64°; C2-C3-C4-O5 179°; C3-C4-O5-H24 -166°; C2-C3-C6-C7 63°	2.55

C/N=C(\CC(F)F)N(C)C

conformer	shape	relative energy (kcal/mol)
1	N2-C3-C4-C5 111°; C3-C4-C5-F6 -65°; N2-C3-N8-C9 144°	0.00
2	N2-C3-C4-C5 -80°; C3-C4-C5-F6 -67°; N2-C3-N8-C9 148°	0.16

CS(=O)(=O)c1ncc(O)cn1

conformer	shape	relative energy (kcal/mol)
1	C1-S2-C5-N6 0°; C7-C8-O9-H16 -180°	0.00
2	C1-S2-C5-N6 0°; C7-C8-O9-H16 0°	0.20